Computed heats of reaction (isolated molecules, 298.15 K, machine-learned potential, ±0.04 eV)

reaction: type; heat of reaction (eV)
COC(=O)CNC(=O)C(N)[N+](=O)[O-] + ClCl → COC(=O)CNC(=O)C(N)(Cl)[N+](=O)[O-] + Cl: chlorination of a saturated carbon; -1.166
C#CCC(=O)c1cccc(C(F)(F)F)c1 + O[N+](=O)[O-] → C#CCC(=O)c1cccc(C(F)(F)F)c1[N+](=O)[O-] + O: nitration of the aromatic ring with nitric acid; -0.762
COC(=O)C(C(=O)O)c1ccccc1 + O[N+](=O)[O-] → COC(=O)C(C(=O)O)c1ccccc1[N+](=O)[O-] + O: nitration of the aromatic ring with nitric acid; -1.171
CCCN=CCC(F)(F)F + C → C=NCCC + CCC(F)(F)F: exchange of groups with methane; 0.242